Calculated conformers (isolated molecules, atoms numbered as in the SMILES, hydrogens last, machine-learned potential, ±0.1 kcal/mol)

C=CCO/C=C/c1ccc([N+](=O)[O-])cc1

conformer: shape | relative energy (kcal/mol)
1: C1-C2-C3-O4 0°; C2-C3-O4-C5 -179°; C3-O4-C5-C6 -1°; C5-C6-C7-C8 -19°; C9-C10-N11-O12 180° | 0.00
2: C1-C2-C3-O4 -1°; C2-C3-O4-C5 -83°; C3-O4-C5-C6 7°; C5-C6-C7-C8 -159°; C9-C10-N11-O12 -179° | 0.34
3: C1-C2-C3-O4 -125°; C2-C3-O4-C5 69°; C3-O4-C5-C6 -174°; C5-C6-C7-C8 14°; C9-C10-N11-O12 -179° | 0.93
4: C1-C2-C3-O4 -122°; C2-C3-O4-C5 -79°; C3-O4-C5-C6 -1°; C5-C6-C7-C8 164°; C9-C10-N11-O12 0° | 1.05

C=CCO/C=C\c1ccc([N+](=O)[O-])cc1

1: C1-C2-C3-O4 3°; C2-C3-O4-C5 80°; C3-O4-C5-C6 -168°; C5-C6-C7-C8 -3°; C9-C10-N11-O12 -1° | 0.00
2: C1-C2-C3-O4 1°; C2-C3-O4-C5 78°; C3-O4-C5-C6 -174°; C5-C6-C7-C8 179°; C9-C10-N11-O12 -1° | 0.01
3: C1-C2-C3-O4 -125°; C2-C3-O4-C5 70°; C3-O4-C5-C6 -177°; C5-C6-C7-C8 179°; C9-C10-N11-O12 179° | 0.17
4: C1-C2-C3-O4 -123°; C2-C3-O4-C5 -80°; C3-O4-C5-C6 171°; C5-C6-C7-C8 -2°; C9-C10-N11-O12 0° | 1.01

C[Si](C)(C)O/N=C/[C@H]1CC[C@@H]2CCNC[C@@H](C(F)(F)F)[C@@H]21

1: C1-Si2-O5-N6 179°; Si2-O5-N6-C7 -174°; N6-C7-C8-C9 128°; C15-C16-C17-F18 -179° | 0.00
2: C1-Si2-O5-N6 -179°; Si2-O5-N6-C7 175°; N6-C7-C8-C9 -85°; C15-C16-C17-F18 -175° | 1.81
3: C1-Si2-O5-N6 62°; Si2-O5-N6-C7 176°; N6-C7-C8-C9 -10°; C15-C16-C17-F18 -178° | 1.98
4: C1-Si2-O5-N6 -179°; Si2-O5-N6-C7 179°; N6-C7-C8-C9 -6°; C15-C16-C17-F18 66° | 2.50
5: C1-Si2-O5-N6 178°; Si2-O5-N6-C7 177°; N6-C7-C8-C9 -121°; C15-C16-C17-F18 81° | 2.53